Computed geometry (gas phase, Å, at the energy minimum):

C=C(/C=C/C(C)C)C(F)F, C8H12F2

22
C=C(/C=C/C(C)C)C(F)F
C 1.864 -1.571 -1.224
H 0.428 0.806 -0.759
F 0.977 2.602 0.911
H 2.055 -2.505 -1.752
C -0.389 -1.392 -2.315
H -1.510 2.065 3.470
H 2.257 -0.755 -1.833
F -0.985 2.758 -0.030
H -0.212 -2.325 -2.850
H -0.052 -0.571 -2.949
H 0.002 -2.206 -0.369
H 2.414 -1.585 -0.285
H -0.769 -0.952 1.437
H -1.461 -1.280 -2.158
C -0.360 2.526 1.157
C 0.367 -1.382 -0.987
H -1.608 0.222 3.374
H -0.621 3.336 1.836
C -0.463 -0.032 0.951
C -1.315 1.157 2.918
C 0.114 -0.101 -0.255
C -0.733 1.185 1.712

Rotational constants (GHz): 2.022, 0.687, 0.641

CO[N@]1C[C@H]1SC, C4H9NOS

16
CO[N@]1C[C@H]1SC
S -0.325 -2.178 0.453
H 1.414 2.123 0.399
H -0.361 -1.946 2.805
H -0.294 1.777 0.764
H 0.125 3.148 -0.290
H -1.419 -0.740 2.052
H 1.035 -1.656 -2.114
C -0.455 -1.239 1.984
O 0.314 1.356 -1.173
C 0.353 -0.841 -1.924
H 0.352 -0.512 2.039
N 0.756 0.034 -0.824
H -1.381 -0.288 -0.708
C 0.400 2.138 0.001
C -0.447 -0.834 -0.681
H -0.068 -0.341 -2.783

Rotational constants (GHz): 3.607, 1.510, 1.130

CO[N@]1C[C@@H]1SC, C4H9NOS

16
CO[N@]1C[C@@H]1SC
O 0.867 1.141 -0.844
N 1.054 -0.270 -0.882
H -0.052 -1.979 -0.194
C 1.400 1.601 0.381
H -0.895 0.130 2.056
S -1.745 -0.246 -0.183
C -1.667 -0.485 1.602
C -0.236 -1.017 -0.654
H 2.451 1.329 0.471
H -2.636 -0.189 1.997
H 0.848 1.191 1.229
H -0.219 -0.010 -2.591
H 1.290 2.682 0.366
H -1.495 -1.533 1.840
C 0.286 -0.775 -2.016
H 0.750 -1.571 -2.578

Rotational constants (GHz): 3.070, 1.772, 1.318